## Bonds broken and formed (calculated, isolated molecules, 298.15 K, bond dissociation enthalpies in kJ/mol, from a machine-learned potential, ±2 kJ/mol)

CC(C)(C)CNCS(C)(=O)=O + methane (C) → neopentane (CC(C)(C)C) + CNCS(C)(=O)=O: ΔH 17.9 kJ/mol
  broken: C-C in CC(C)(C)CNCS(C)(=O)=O 333.0, C-H in methane (C) 438.0
  formed: C-C in neopentane (CC(C)(C)C) 366.4, C-H in CNCS(C)(=O)=O 386.7

CC(C)CNCBr + chlorine (ClCl) → hydrogen chloride (Cl) + CC(C)CNC(Cl)Br: ΔH -108.3 kJ/mol
  broken: H-C in CC(C)CNCBr 406.9, Cl-Cl in chlorine (ClCl) 242.0
  formed: H-Cl in hydrogen chloride (Cl) 431.1, C-Cl in CC(C)CNC(Cl)Br 326.1